Enthalpies of isomers, calculated (gas phase, 298.15 K):

C5H10N2O2 (±0.19 kcal/mol)

isomer: enthalpy above the lowest of these (kcal/mol)
CC(=O)N[C@H]1O[C@H]1CN: 0.0
CC(=O)N[C@H]1O[C@@H]1CN: 2.7

C8H14SSi (±0.2 kcal/mol)

C=CC[C@H](C=C)S/C=C/[SiH3]: 0.0
C=CC[C@H](C=C)S/C=C\[SiH3]: 0.9

C9H19NSi (±0.5 kcal/mol)

C=CCC/C(=N\C)[Si](C)(C)C: 0.0
C[Si](C)(C)/C(=C\CN)C1CC1: 5.3

C7H8N2O3S (±0.6 kcal/mol)

CS(=O)(=O)c1cncc(C(N)=O)c1: 0.0
CS(=O)(=O)c1cnccc1C(N)=O: 0.8
CS(=O)(=O)c1ccncc1C(N)=O: 1.0
CC(=O)Oc1nccc([S@](C)=O)n1: 13.5
COC(=O)c1ccnc([S@](C)=O)n1: 25.8

C11H10O3 (±0.6 kcal/mol)

COC(=O)c1ccc2cc(C)oc2c1: 0.0
C=Cc1cc(C=O)cc(OC(C)=O)c1: 15.6
COc1ccc2cc(C(C)=O)oc2c1: 19.8
CCOc1cccc2c(C=O)occ12: 33.4
C#Cc1cc(OCC)ccc1C(=O)O: 37.9
C#Cc1ccc(OC(C)=O)cc1CO: 41.7

C12H25NOS (±0.2 kcal/mol)

CSCC(C)(C)[C@H]1CNC[C@](C)(CO)C1: 0.0
CSCC(C)(C)[C@H]1CNC[C@@](C)(CO)C1: 1.8

C9H10N2O2 (±0.2 kcal/mol)

C=C(C)[C@H]1C(=O)NC(=O)[C@@H]1CC#N: 0.0
C=C(C)[C@H]1C(=O)NC(=O)[C@H]1CC#N: 1.3

C5H8O2 (±0.3 kcal/mol)

CC(=O)C/C=C\O: 0.0
CC#CC(C)(O)O: 22.7
O=CCC[C@H]1CO1: 23.2
C/C(O)=C/[C@H]1CO1: 23.4
O[C@H]1O[C@H]1C1CC1: 33.9